Computed bond strengths of NN1CCC(Br)C1 (gas phase, 298.15 K, some bonds left out, ±0.019 eV):

{"bond": "C-H", "radicals_formed": "NN1CC[C](Br)C1 + hydrogen atom, [H]", "bond_dissociation_enthalpy_ev": 4.173}
{"bond": "C-H", "radicals_formed": "NN1C[CH]C(Br)C1 + hydrogen atom, [H]", "bond_dissociation_enthalpy_ev": 4.145}
{"bond": "C-H", "radicals_formed": "NN1[CH]CC(Br)C1 + hydrogen atom, [H]", "bond_dissociation_enthalpy_ev": 3.972}
{"bond": "N-H", "radicals_formed": "[NH]N1CCC(Br)C1 + hydrogen atom, [H]", "bond_dissociation_enthalpy_ev": 3.511}
{"bond": "C-Br", "radicals_formed": "NN1C[CH]CC1 + bromine atom, [Br]", "bond_dissociation_enthalpy_ev": 2.971}
{"bond": "N-N", "radicals_formed": "amino radical, [NH2] + BrC1CC[N]C1", "bond_dissociation_enthalpy_ev": 2.591}